# Bonds broken and formed, calculated (gas phase, 298.15 K, bond dissociation enthalpies in kcal/mol, ±0.5 kcal/mol)

C=NC(=O)CC1CO1 + hydrogen peroxide, OO -> C=NO + carboxymethyloxirane, O=C(O)CC1CO1; broken N-C in C=NC(=O)CC1CO1 74.7, O-O in hydrogen peroxide, OO 50.1; formed N-O in C=NO 61.2, C-O in carboxymethyloxirane, O=C(O)CC1CO1 109.6; ΔH 124.8 - 170.8 = -46.0 kcal/mol

C=NC(=O)CC=O + hydrogen, [H][H] -> acetaldehyde, CC=O + C=NC=O; broken C-C in C=NC(=O)CC=O 62.0, H-H in hydrogen, [H][H] 104.1; formed C-H in acetaldehyde, CC=O 95.3, C-H in C=NC=O 73.6; ΔH 166.1 - 168.9 = -2.8 kcal/mol

C=NC(=O)CCCl + hydrogen peroxide, OO -> water, O + O=C(CCCl)N=CO; broken H-C in C=NC(=O)CCCl 98.4, O-O in hydrogen peroxide, OO 50.1; formed H-O in water, O 118.6, C-O in O=C(CCCl)N=CO 113.9; ΔH 148.5 - 232.5 = -84.0 kcal/mol

C=NC(=O)CCOC + water, O -> C=NC(=O)CCO + methanol, CO; broken C-O in C=NC(=O)CCOC 86.0, O-H in water, O 118.6; formed C-O in C=NC(=O)CCO 96.0, O-H in methanol, CO 104.7; ΔH 204.6 - 200.7 = 3.9 kcal/mol

C=NC(=O)CCl + methane, C -> C=NC + O=CCCl; broken N-C in C=NC(=O)CCl 73.1, C-H in methane, C 104.7; formed N-C in C=NC 72.7, C-H in O=CCCl 89.3; ΔH 177.8 - 162.0 = 15.8 kcal/mol